**Reaction energies, computed (isolated molecules, 298.15 K, ±3 kJ/mol)**

reaction	heat of reaction (kJ/mol)
CC(C)(Cl)C1CSCS1 → C=C(C)C1CSCS1 + Cl (hydrogen chloride)	68
CC(C)(O)C1CSCS1 → C=C(C)C1CSCS1 + O (water)	60
CC(CO)C1CSCS1 → C=C(C)C1CSCS1 + O (water)	28
CC1(C2CSCS2)CC=CCC1 → C=C(C)C1CSCS1 + C=CC=C (1,3-butadiene)	155
OCCC1CSCS1 → C=CC1CSCS1 + O (water)	39
CC(Cl)C1CSCS1 → C=CC1CSCS1 + Cl (hydrogen chloride)	77
BrCCC1CSCS1 → C=CC1CSCS1 + Br (hydrogen bromide)	74
C=C (ethylene) + CC1CSCS1 → C=CC1CSCS1 + C (methane)	-21
CC(O)CC1CSCS1 → C=CCC1CSCS1 + O (water)	54
CC(Br)CC1CSCS1 → C=CCC1CSCS1 + Br (hydrogen bromide)	85
OCCCC1CSCS1 → C=CCC1CSCS1 + O (water)	33
C1=CCC(CC2CSCS2)CC1 → C=CCC1CSCS1 + C=CC=C (1,3-butadiene)	165
CC=CC1CSCS1 → CC#CC1CSCS1 + [H][H] (hydrogen)	172
C#CC (propyne) + CC1CSCS1 → CC#CC1CSCS1 + C (methane)	-16
CC#CC1(Cl)CSCS1 + Cl (hydrogen chloride) → CC#CC1CSCS1 + ClCl (chlorine)	113
ClCC#CC1CSCS1 + Cl (hydrogen chloride) → CC#CC1CSCS1 + ClCl (chlorine)	100
CC(=O)C1SCSC1Cl + Cl (hydrogen chloride) → CC(=O)C1CSCS1 + ClCl (chlorine)	117
CC(=NO)C1CSCS1 + O (water) → CC(=O)C1CSCS1 + NO (hydroxylamine)	47
CC(=O)C1CSCS1=O + O (water) → CC(=O)C1CSCS1 + OO (hydrogen peroxide)	215
CC1CSCS1 + CC=O (acetaldehyde) → CC(=O)C1CSCS1 + C (methane)	-34
CC (ethane) + O=COC1CSCS1 → CC(=O)OC1CSCS1 + C (methane)	-44
CC(=O)O (acetic acid) + OC1CSCS1 → CC(=O)OC1CSCS1 + O (water)	2
CC(=O)OC1(Cl)CSCS1 + Cl (hydrogen chloride) → CC(=O)OC1CSCS1 + ClCl (chlorine)	103
CC(=O)OC1CSCS1=O + O (water) → CC(=O)OC1CSCS1 + OO (hydrogen peroxide)	208
CC(C)(Cl)C1CSCS1 + Cl (hydrogen chloride) → CC(C)C1CSCS1 + ClCl (chlorine)	137
CC(C)C1CS(=O)CS1 + O (water) → CC(C)C1CSCS1 + OO (hydrogen peroxide)	220
CC(C)C1SCSC1Cl + Cl (hydrogen chloride) → CC(C)C1CSCS1 + ClCl (chlorine)	122
CC1CSCS1 + CCC (propane) → CC(C)C1CSCS1 + C (methane)	-17
COC(=O)C1CS(=O)CS1 + O (water) → COC(=O)C1CSCS1 + OO (hydrogen peroxide)	218
COC(=O)C1CSC(Cl)S1 + Cl (hydrogen chloride) → COC(=O)C1CSCS1 + ClCl (chlorine)	115
COC(=O)C1CSCS1=O + O (water) → COC(=O)C1CSCS1 + OO (hydrogen peroxide)	218
COC(=O)C1(Cl)CSCS1 + Cl (hydrogen chloride) → COC(=O)C1CSCS1 + ClCl (chlorine)	107
CP(C)C1CSC(Cl)S1 + Cl (hydrogen chloride) → CP(C)C1CSCS1 + ClCl (chlorine)	116
CP(CCl)C1CSCS1 + Cl (hydrogen chloride) → CP(C)C1CSCS1 + ClCl (chlorine)	114
CP(C)C1CSCS1=O + O (water) → CP(C)C1CSCS1 + OO (hydrogen peroxide)	215
CP(C)C1CS(=O)CS1 + O (water) → CP(C)C1CSCS1 + OO (hydrogen peroxide)	219
CS(=O)C1CS(=O)CS1 + O (water) → CS(=O)C1CSCS1 + OO (hydrogen peroxide)	211
CS(=O)C1CSCS1=O + O (water) → CS(=O)C1CSCS1 + OO (hydrogen peroxide)	203
CS(=O)C1SCSC1Cl + Cl (hydrogen chloride) → CS(=O)C1CSCS1 + ClCl (chlorine)	110
CS(=O)C1(Cl)CSCS1 + Cl (hydrogen chloride) → CS(=O)C1CSCS1 + ClCl (chlorine)	107
NC(=O)C1(Cl)CSCS1 + Cl (hydrogen chloride) → NC(=O)C1CSCS1 + ClCl (chlorine)	105
NC(=O)C1SCSC1Cl + Cl (hydrogen chloride) → NC(=O)C1CSCS1 + ClCl (chlorine)	117
CC1CSCS1 + NC=O (formamide) → NC(=O)C1CSCS1 + C (methane)	-38
NC(=O)C1CSCS1=O + O (water) → NC(=O)C1CSCS1 + OO (hydrogen peroxide)	215
NC1CS(=O)CS1 + O (water) → NC1CSCS1 + OO (hydrogen peroxide)	219
NC1SCSC1Cl + Cl (hydrogen chloride) → NC1CSCS1 + ClCl (chlorine)	119
NC1CSCS1=O + O (water) → NC1CSCS1 + OO (hydrogen peroxide)	214
NC1CSC(Cl)S1 + Cl (hydrogen chloride) → NC1CSCS1 + ClCl (chlorine)	117